**Conformers, calculated (isolated molecules, atoms numbered as in the SMILES, hydrogens last, machine-learned potential, ±0.4 kJ/mol)**

Cc1c(C)c(C)c2c(ncn2C#CS)c1O:

| conformer | shape | relative energy (kJ/mol) |
| --- | --- | --- |
| 1 | C8-C15-O16-H28 0° | 0.0 |
| 2 | C8-C15-O16-H28 0° | 0.1 |
| 3 | C8-C15-O16-H28 -176° | 23.3 |
| 4 | C8-C15-O16-H28 -176° | 23.4 |

Cc1c(/C=N/[C@]2(S)CN[C@H](NN)C2)noc1/C=C/c1cccnc1:

| conformer | shape | relative energy (kJ/mol) |
| --- | --- | --- |
| 1 | C2-C3-C4-N5 0°; C4-N5-C6-S7 -3°; N5-C6-S7-H29 -69°; N9-C10-N11-N12 52°; C10-N11-N12-H35 -31° | 0.0 |
| 2 | C2-C3-C4-N5 0°; C4-N5-C6-S7 -1°; N5-C6-S7-H29 -69°; N9-C10-N11-N12 53°; C10-N11-N12-H35 86° | 0.0 |
| 3 | C2-C3-C4-N5 -2°; C4-N5-C6-S7 0°; N5-C6-S7-H29 -69°; N9-C10-N11-N12 52°; C10-N11-N12-H35 87° | 7.1 |
| 4 | C2-C3-C4-N5 -1°; C4-N5-C6-S7 -114°; N5-C6-S7-H29 163°; N9-C10-N11-N12 -52°; C10-N11-N12-H35 78° | 17.2 |

Cc1c(/C=N/[C@]2(S)CN[C@H](NN)C2)noc1/C=C\c1cccnc1:

| conformer | shape | relative energy (kJ/mol) |
| --- | --- | --- |
| 1 | C2-C3-C4-N5 0°; C4-N5-C6-S7 -1°; N5-C6-S7-H29 78°; N9-C10-N11-N12 53°; C10-N11-N12-H35 86° | 0.0 |
| 2 | C2-C3-C4-N5 0°; C4-N5-C6-S7 -2°; N5-C6-S7-H29 78°; N9-C10-N11-N12 53°; C10-N11-N12-H35 85° | 5.0 |
| 3 | C2-C3-C4-N5 0°; C4-N5-C6-S7 -3°; N5-C6-S7-H29 79°; N9-C10-N11-N12 53°; C10-N11-N12-H35 85° | 5.2 |
| 4 | C2-C3-C4-N5 6°; C4-N5-C6-S7 -3°; N5-C6-S7-H29 -68°; N9-C10-N11-N12 55°; C10-N11-N12-H35 91° | 7.5 |
| 5 | C2-C3-C4-N5 -4°; C4-N5-C6-S7 -4°; N5-C6-S7-H29 -68°; N9-C10-N11-N12 169°; C10-N11-N12-H35 87° | 8.0 |